## Calculated reaction thermochemistry (isolated molecules, 298.15 K, ±0.5 kcal/mol)

| reaction | type | ΔH (kcal/mol) | ΔG (kcal/mol) |
| --- | --- | --- | --- |
| C#CCCSC + [H][H] (hydrogen) = C=CCCSC | hydrogenation of the C#C bond to C=C | -40.0 | -31.3 |
| C#CCCSC + C (methane) = C#C (acetylene) + CCCSC | exchange of groups with methane | 6.9 | 6.9 |
| C#CCCSC + ClCl (chlorine) = C#CCCSCCl + Cl (hydrogen chloride) | chlorination of a saturated carbon | -27.3 | -26.6 |
| C#CCCSC + ClCl (chlorine) = C#CCC(Cl)SC + Cl (hydrogen chloride) | chlorination of a saturated carbon | -28.7 | -27.9 |
| C#CCCSC + OO (hydrogen peroxide) = C#CCCS(C)=O + O (water) | oxidation of the sulfur atom with hydrogen peroxide | -52.3 | -50.7 |
| C#CCCSC + C (methane) = C#CCC (ethylacetylene) + CSC (dimethyl sulfide) | exchange of groups with methane | 3.0 | 1.6 |
| C=C(C)CCBr + N (ammonia) = C=C(C)CCN + Br (hydrogen bromide) | exchange of bromine for amino | 5.1 | 5.6 |
| C=C(C)CCBr + O (water) = CC(C)(O)CCBr | addition of water to the C=C bond | -12.9 | -1.5 |
| C=C(C)CCBr + O (water) = CC(CO)CCBr | addition of water to the C=C bond | -7.2 | 4.2 |
| C=C(C)CCBr = C=CC(=C)C (isoprene) + Br (hydrogen bromide) | loss of hydrogen bromide | 13.0 | 2.8 |
| C=C(C)CCBr + ClCl (chlorine) = C=C(C)CC(Cl)Br + Cl (hydrogen chloride) | chlorination of a saturated carbon | -26.6 | -26.0 |
| C=C(C)CCBr + C=CC=C (1,3-butadiene) = CC1(CCBr)CC=CCC1 | Diels-Alder reaction with 1,3-butadiene | -38.1 | -22.8 |
| C=C(C)CCBr + Cl (hydrogen chloride) = C=C(C)CCCl + Br (hydrogen bromide) | exchange of bromine for chlorine | 2.3 | 2.2 |
| C=C(C)CCBr + C (methane) = C=C(C)C (isobutene) + CCBr (bromoethane) | exchange of groups with methane | 1.9 | 0.1 |
| C=C(C)CCC(=O)O + C (methane) = C=CC (propene) + CCCC(=O)O | exchange of groups with methane | 5.7 | 3.7 |
| C=C(C)CCC(=O)O + CO (methanol) = C=C(C)CCC(=O)OC + O (water) | esterification with methanol | -4.8 | -3.6 |
| C=C(C)CCC(=O)O + [H][H] (hydrogen) = CC(C)CCC(=O)O | hydrogenation of the C=C bond | -28.1 | -19.1 |
| C=C(C)CCC(=O)O + Br (hydrogen bromide) = CC(CBr)CCC(=O)O | addition of hydrogen bromide to the C=C bond | -15.6 | -4.1 |
| C=C(C)CCC(=O)O + Cl (hydrogen chloride) = CC(C)(Cl)CCC(=O)O | addition of hydrogen chloride to the C=C bond | -17.8 | -6.1 |
| C=C(C)CCC(=O)O + CN (methylamine) = C=C(C)CCC(=O)NC + O (water) | condensation of the acid with methylamine | -6.0 | -5.4 |
| C=C(C)CCC(=O)O + BrBr (bromine) = CC(Br)(CBr)CCC(=O)O | addition of bromine to the C=C bond | -29.9 | -17.7 |
| C=C(C)CCC(=O)O + C=CC=C (1,3-butadiene) = CC1(CCC(=O)O)CC=CCC1 | Diels-Alder reaction with 1,3-butadiene | -37.8 | -22.2 |
| C=C(C)CCC=O + C=CC=C (1,3-butadiene) = CC1(CCC=O)CC=CCC1 | Diels-Alder reaction with 1,3-butadiene | -37.8 | -22.2 |
| C=C(C)CCC=O + [H][H] (hydrogen) = C=C(C)CCCO | hydrogenation of the C=O bond | -17.1 | -7.8 |
| C=C(C)CCC=O + [H][H] (hydrogen) = CC(C)CCC=O | hydrogenation of the C=C bond | -28.0 | -19.3 |
| C=C(C)CCC=O + BrBr (bromine) = CC(Br)(CBr)CCC=O | addition of bromine to the C=C bond | -28.4 | -16.0 |
| C=C(C)CCC=O + Cl (hydrogen chloride) = CC(C)(Cl)CCC=O | addition of hydrogen chloride to the C=C bond | -17.8 | -6.1 |
| C=C(C)CCC=O + Br (hydrogen bromide) = CC(C)(Br)CCC=O | addition of hydrogen bromide to the C=C bond | -19.3 | -7.9 |
| C=C(C)CCC=O + CN (methylamine) = C=C(C)CCC=NC + O (water) | imine formation with methylamine | -4.3 | -3.1 |
| C=C(C)CCC=O + O (water) = CC(C)(O)CCC=O | addition of water to the C=C bond | -14.1 | -1.9 |
| C=C(C)CCCC + O (water) = CCCCC(C)CO | addition of water to the C=C bond | -5.9 | 4.9 |
| C=C(C)CCCC + Cl (hydrogen chloride) = CCCCC(C)(C)Cl | addition of hydrogen chloride to the C=C bond | -17.7 | -6.7 |
| C=C(C)CCCC + C (methane) = C=C(C)C (isobutene) + CCCC (butane) | exchange of groups with methane | 2.2 | 0.9 |
| C=C(C)CCCC + C (methane) = C=CCCCC + CC (ethane) | exchange of groups with methane | 6.1 | 5.0 |
| C=C(C)CCCC + Cl (hydrogen chloride) = CCCCC(C)CCl | addition of hydrogen chloride to the C=C bond | -13.1 | -2.2 |
| C=C(C)CCCC + [H][H] (hydrogen) = CCCCC(C)C | hydrogenation of the C=C bond | -27.9 | -19.4 |
| C=C(C)CCCC + C=CC=C (1,3-butadiene) = CCCCC1(C)CC=CCC1 | Diels-Alder reaction with 1,3-butadiene | -37.8 | -22.5 |
| C=C(C)CCCC + Br (hydrogen bromide) = CCCCC(C)(C)Br | addition of hydrogen bromide to the C=C bond | -19.3 | -8.2 |
| C=C(C)CCCN + [H][H] (hydrogen) = CC(C)CCCN | hydrogenation of the C=C bond | -27.7 | -19.5 |
| C=C(C)CCCN + O (water) = CC(C)(O)CCCN | addition of water to the C=C bond | -12.3 | -0.5 |
| C=C(C)CCCN + C (methane) = C=CCCCN + CC (ethane) | exchange of groups with methane | 6.2 | 5.1 |
| C=C(C)CCCN + C (methane) = C=C(C)CCC + CN (methylamine) | exchange of groups with methane | 4.8 | 2.5 |
| C=C(C)CCCN + C=CC=C (1,3-butadiene) = CC1(CCCN)CC=CCC1 | Diels-Alder reaction with 1,3-butadiene | -37.4 | -22.1 |
| C=C(C)CCCN + Cl (hydrogen chloride) = CC(CCl)CCCN | addition of hydrogen chloride to the C=C bond | -12.7 | -2.3 |
| C=C(C)CCCN + ClCl (chlorine) = C=C(CCl)CCCN + Cl (hydrogen chloride) | chlorination of a saturated carbon | -27.6 | -27.0 |
| C=C(C)CCCN + BrBr (bromine) = CC(Br)(CBr)CCCN | addition of bromine to the C=C bond | -27.7 | -15.9 |
| C=C(C)CCN + C (methane) = C=CC (propene) + CCCN | exchange of groups with methane | 6.3 | 4.1 |
| C=C(C)CCN + O (water) = CC(C)(O)CCN | addition of water to the C=C bond | -15.1 | -2.8 |
| C=C(C)CCN + O (water) = CC(CO)CCN | addition of water to the C=C bond | -8.3 | 3.9 |
| C=C(C)CCN + BrBr (bromine) = CC(Br)(CBr)CCN | addition of bromine to the C=C bond | -29.5 | -17.4 |
| C=C(C)CCN + ClCl (chlorine) = C=C(C)CC(N)Cl + Cl (hydrogen chloride) | chlorination of a saturated carbon | -35.5 | -34.5 |
| C=C(C)CCN + C=CC=C (1,3-butadiene) = CC1(CCN)CC=CCC1 | Diels-Alder reaction with 1,3-butadiene | -36.8 | -21.5 |
| C=C(C)CCN + Br (hydrogen bromide) = CC(C)(Br)CCN | addition of hydrogen bromide to the C=C bond | -18.4 | -7.4 |
| C=C(C)CCN + Br (hydrogen bromide) = CC(CBr)CCN | addition of hydrogen bromide to the C=C bond | -15.5 | -4.4 |
| C=C(C)CCP(C)C + C=CC=C (1,3-butadiene) = CP(C)CCC1(C)CC=CCC1 | Diels-Alder reaction with 1,3-butadiene | -38.1 | -22.3 |
| C=C(C)CCP(C)C + [H][H] (hydrogen) = CC(C)CCP(C)C | hydrogenation of the C=C bond | -28.1 | -19.3 |
| C=C(C)CCP(C)C + Br (hydrogen bromide) = CP(C)CCC(C)(C)Br | addition of hydrogen bromide to the C=C bond | -19.6 | -8.1 |
| C=C(C)CCP(C)C + ClCl (chlorine) = C=C(CCl)CCP(C)C + Cl (hydrogen chloride) | chlorination of a saturated carbon | -28.1 | -27.0 |
| C=C(C)CCP(C)C + Br (hydrogen bromide) = CC(CBr)CCP(C)C | addition of hydrogen bromide to the C=C bond | -15.3 | -4.0 |
| C=C(C)CCP(C)C + ClCl (chlorine) = C=C(C)CCP(C)CCl + Cl (hydrogen chloride) | chlorination of a saturated carbon | -28.1 | -26.7 |
| C=C(C)CCP(C)C + C (methane) = C=CC (propene) + CCCP(C)C | exchange of groups with methane | 5.9 | 3.6 |
| C=C(C)CCP(C)C + BrBr (bromine) = CP(C)CCC(C)(Br)CBr | addition of bromine to the C=C bond | -30.7 | -18.3 |
| C=CCCC#N + ClCl (chlorine) = C=CC(Cl)CC#N + Cl (hydrogen chloride) | chlorination of a saturated carbon | -28.5 | -28.0 |
| C=CCCC#N + Br (hydrogen bromide) = N#CCCCCBr | addition of hydrogen bromide to the C=C bond | -17.7 | -6.5 |
| C=CCCC#N + O (water) = CC(O)CCC#N | addition of water to the C=C bond | -13.8 | -2.5 |
| C=CCCC#N + Br (hydrogen bromide) = CC(Br)CCC#N | addition of hydrogen bromide to the C=C bond | -20.2 | -9.1 |
| C=CCCC#N + BrBr (bromine) = N#CCCC(Br)CBr | addition of bromine to the C=C bond | -29.7 | -18.0 |
| C=CCCC#N + C (methane) = C=CCC (1-butene) + CC#N (acetonitrile) | exchange of groups with methane | 1.9 | 0.8 |
| C=CCCC#N + [H][H] (hydrogen) = CCCCC#N | hydrogenation of the C=C bond | -30.8 | -22.1 |
| C=CCCC#N + O (water) = N#CCCCCO | addition of water to the C=C bond | -9.2 | 2.1 |
| C=CCCC=C + Cl (hydrogen chloride) = C=CCCC(C)Cl | addition of hydrogen chloride to the C=C bond | -18.6 | -7.9 |
| C=CCCC=C + Cl (hydrogen chloride) = C=CCCCCCl | addition of hydrogen chloride to the C=C bond | -15.0 | -4.6 |
| C=CCCC=C + Br (hydrogen bromide) = C=CCCCCBr | addition of hydrogen bromide to the C=C bond | -17.3 | -6.4 |
| C=CCCC=C + C (methane) = C=CC (propene) + C=CCC (1-butene) | exchange of groups with methane | 2.4 | 0.3 |
| C=CCCC=C + Br (hydrogen bromide) = C=CCCC(C)Br | addition of hydrogen bromide to the C=C bond | -20.5 | -9.7 |
| C=CCCC=C + C (methane) = C=C (ethylene) + C=CCCC | exchange of groups with methane | 5.0 | 3.9 |
| C=CCCC=C + O (water) = C=CCCC(C)O | addition of water to the C=C bond | -12.7 | -1.5 |
| C=CCCC=C + ClCl (chlorine) = C=CCC(Cl)C=C + Cl (hydrogen chloride) | chlorination of a saturated carbon | -30.5 | -30.3 |
| C=CCCC=O + BrBr (bromine) = O=CCCC(Br)CBr | addition of bromine to the C=C bond | -30.0 | -18.8 |
| C=CCCC=O + ClCl (chlorine) = C=CCC(Cl)C=O + Cl (hydrogen chloride) | chlorination of a saturated carbon | -28.0 | -27.8 |
| C=CCCC=O + O (water) = CC(O)CCC=O | addition of water to the C=C bond | -13.4 | -2.1 |
| C=CCCC=O + OO (hydrogen peroxide) = C=CCCC(=O)O + O (water) | oxidation of the C(=O)-H group with hydrogen peroxide | -88.8 | -87.5 |
| C=CCCC=O + Cl (hydrogen chloride) = O=CCCCCCl | addition of hydrogen chloride to the C=C bond | -15.2 | -4.5 |
| C=CCCC=O + CO (methanol) = C=CCCC(O)OC | addition of methanol to the carbonyl group | -12.2 | 1.0 |
| C=CCCC=O + O (water) = C=CCCC(O)O | hydration of the carbonyl group | -7.5 | 4.4 |
| C=CCCC=O + Br (hydrogen bromide) = CC(Br)CCC=O | addition of hydrogen bromide to the C=C bond | -20.8 | -9.7 |
| C=CCCCC + O (water) = CCCCCCO | addition of water to the C=C bond | -8.1 | 2.8 |
| C=CCCCC + Cl (hydrogen chloride) = CCCCC(C)Cl | addition of hydrogen chloride to the C=C bond | -18.1 | -7.4 |
| C=CCCCC + Br (hydrogen bromide) = CCCCCCBr | addition of hydrogen bromide to the C=C bond | -17.0 | -6.4 |
| C=CCCCC + O (water) = CCCCC(C)O | addition of water to the C=C bond | -12.3 | -1.1 |
| C=CCCCC + C (methane) = C=CCCC + CC (ethane) | exchange of groups with methane | 2.7 | 2.0 |
| C=CCCCC + ClCl (chlorine) = C=CC(Cl)CCC + Cl (hydrogen chloride) | chlorination of a saturated carbon | -30.9 | -30.2 |
| C=CCCCC + ClCl (chlorine) = C=CCCCCCl + Cl (hydrogen chloride) | chlorination of a saturated carbon | -29.0 | -28.2 |
| C=CCCCC + BrBr (bromine) = CCCCC(Br)CBr | addition of bromine to the C=C bond | -30.3 | -19.0 |